Enthalpies of isomers of C9H14O2, computed (gas phase, 298.15 K, machine-learned potential, ±0.2 kcal/mol):

isomer: enthalpy above the lowest of these (kcal/mol)
- OC[C@H]1CCC=C[C@H]1[C@H]1CO1: 3.5
- OC[C@H]1CCC=C[C@@H]1[C@@H]1CO1: 2.3
- OC[C@H]1CCC=C[C@@H]1[C@H]1CO1: 0.7
- OC[C@H]1CCC=C[C@H]1[C@@H]1CO1: 0.0